# Bond lengths and angles (calculated, isolated molecules, atoms numbered as in the SMILES, hydrogens last)

## NC(=O)[C@]12COC[C@H](B(O)O)[C@H]1[C@@H]2Cl

| bond | length (Å) |
| --- | --- |
| N1-C2 | 1.364 |
| C2=O3 | 1.213 |
| C2-C4 | 1.506 |
| C4-C5 | 1.517 |
| C5-O6 | 1.409 |
| O6-C7 | 1.424 |
| C7-C8 | 1.524 |
| C8-B9 | 1.583 |
| B9-O10 | 1.363 |
| B9-O11 | 1.361 |
| C8-C12 | 1.522 |
| C12-C13 | 1.494 |
| C13-Cl14 | 1.753 |
| C12-C4 | 1.512 |
| C13-C4 | 1.503 |

| angle | value (degrees) |
| --- | --- |
| N1-C2-O3 | 122.7 |
| N1-C2-C4 | 113.9 |
| O3-C2-C4 | 123.4 |
| C2-C4-C5 | 116.7 |
| C2-C4-C12 | 115.9 |
| C2-C4-C13 | 117.2 |
| C5-C4-C12 | 117.9 |
| C5-C4-C13 | 117.4 |
| C12-C4-C13 | 59.4 |
| C4-C5-O6 | 111.6 |
| C5-O6-C7 | 110.6 |
| O6-C7-C8 | 111.0 |
| C7-C8-B9 | 112.2 |
| C7-C8-C12 | 110.3 |

## NC(=O)[C@]12COCO[C@@]1(C(=O)O)N2

| bond | length (Å) |
| --- | --- |
| N1-C2 | 1.346 |
| C2=O3 | 1.219 |
| C2-C4 | 1.512 |
| C4-C5 | 1.512 |
| C5-O6 | 1.419 |
| O6-C7 | 1.391 |
| C7-O8 | 1.415 |
| O8-C9 | 1.382 |
| C9-C10 | 1.505 |
| C10=O11 | 1.201 |
| C10-O12 | 1.340 |
| C9-N13 | 1.451 |
| C9-C4 | 1.503 |
| N13-C4 | 1.463 |

| angle | value (degrees) |
| --- | --- |
| N1-C2-O3 | 125.0 |
| N1-C2-C4 | 114.8 |
| O3-C2-C4 | 120.2 |
| C2-C4-C5 | 113.1 |
| C2-C4-C9 | 121.3 |
| C2-C4-N13 | 116.7 |
| C5-C4-C9 | 116.3 |
| C5-C4-N13 | 120.6 |
| C9-C4-N13 | 58.6 |
| C4-C5-O6 | 111.2 |
| C5-O6-C7 | 109.8 |
| O6-C7-O8 | 111.3 |
| C7-O8-C9 | 113.4 |
| O8-C9-C10 | 113.1 |

## NC(=O)[C@]12N[C@H]1CC[C@@H]2NO

| bond | length (Å) |
| --- | --- |
| N1-C2 | 1.350 |
| C2=O3 | 1.221 |
| C2-C4 | 1.501 |
| C4-N5 | 1.474 |
| N5-C6 | 1.460 |
| C6-C7 | 1.508 |
| C7-C8 | 1.539 |
| C8-C9 | 1.538 |
| C9-N10 | 1.470 |
| N10-O11 | 1.436 |
| C6-C4 | 1.494 |
| C9-C4 | 1.518 |

| angle | value (degrees) |
| --- | --- |
| N1-C2-O3 | 123.5 |
| N1-C2-C4 | 116.3 |
| O3-C2-C4 | 120.2 |
| C2-C4-N5 | 114.1 |
| C2-C4-C6 | 118.8 |
| C2-C4-C9 | 126.2 |
| N5-C4-C6 | 58.9 |
| N5-C4-C9 | 111.7 |
| C6-C4-C9 | 108.2 |
| C4-N5-C6 | 61.2 |
| N5-C6-C7 | 112.2 |
| N5-C6-C4 | 59.9 |
| C7-C6-C4 | 108.5 |
| C6-C7-C8 | 103.7 |